Vibrations, calculated (isolated molecules, harmonic)

CC/N=C\Cc1ccccc1, C10H13N

Vibrational wavenumbers, cm⁻¹: 8, 22, 52, 101, 220, 235, 267, 332, 392, 410, 484, 508, 564, 621, 630, 710, 758, 809, 817, 858, 861, 888, 925, 965, 987, 1006, 1019, 1041, 1050, 1072, 1104, 1125, 1171, 1175, 1200, 1214, 1226, 1295, 1306, 1334, 1364, 1370, 1407, 1421, 1475, 1488, 1498, 1508, 1533, 1540, 1633, 1653, 1710, 3018, 3040, 3051, 3082, 3088, 3112, 3119, 3129, 3169, 3172, 3186, 3196, 3208
Zero-point energy: 544 kJ/mol
Entropy at 298.15 K (vibrations below 60 cm^-1 counted as 60): 427.2 J/(mol K)
Rotational constants (GHz): 3.089, 0.513, 0.476

CC/N=C/OC, C4H9NO

Vibrational wavenumbers, cm⁻¹: 80, 128, 194, 204, 269, 362, 405, 453, 684, 813, 940, 974, 985, 1088, 1135, 1167, 1187, 1219, 1278, 1307, 1375, 1400, 1416, 1475, 1492, 1497, 1502, 1509, 1520, 1723, 2981, 3043, 3056, 3068, 3097, 3122, 3130, 3134, 3172
Zero-point energy: 344 kJ/mol
Entropy at 298.15 K (vibrations below 60 cm^-1 counted as 60): 347.5 J/(mol K)
Rotational constants (GHz): 10.237, 1.705, 1.588

CC/N=C/P(C)C, C5H12NP

Vibrational wavenumbers, cm⁻¹: 47, 101, 123, 140, 170, 192, 235, 249, 313, 343, 400, 484, 684, 737, 776, 821, 836, 883, 900, 920, 955, 970, 1070, 1127, 1172, 1293, 1316, 1327, 1344, 1382, 1413, 1461, 1462, 1477, 1479, 1496, 1498, 1516, 1662, 2956, 2979, 3031, 3039, 3044, 3068, 3120, 3123, 3127, 3129, 3131, 3144
Zero-point energy: 429 kJ/mol
Entropy at 298.15 K (vibrations below 60 cm^-1 counted as 60): 407.4 J/(mol K)
Rotational constants (GHz): 4.167, 1.009, 0.958

CC/N=C/S(C)(=O)=O, C4H9NO2S

Vibrational wavenumbers, cm⁻¹: 40, 97, 114, 155, 194, 239, 294, 324, 330, 383, 469, 498, 537, 722, 815, 878, 911, 925, 976, 979, 1069, 1128, 1167, 1182, 1291, 1324, 1356, 1374, 1385, 1418, 1451, 1458, 1498, 1501, 1518, 1702, 3007, 3050, 3051, 3071, 3086, 3132, 3137, 3177, 3196
Zero-point energy: 357 kJ/mol
Entropy at 298.15 K (vibrations below 60 cm^-1 counted as 60): 401.8 J/(mol K)
Rotational constants (GHz): 3.785, 0.880, 0.867

CC/N=C/c1ccc(F)cc1, C9H10FN

Vibrational wavenumbers, cm⁻¹: 46, 74, 106, 131, 212, 242, 320, 348, 393, 423, 433, 486, 532, 584, 644, 728, 797, 819, 832, 855, 877, 927, 954, 983, 996, 1032, 1070, 1109, 1131, 1170, 1176, 1244, 1268, 1297, 1318, 1327, 1371, 1402, 1415, 1446, 1497, 1498, 1518, 1551, 1639, 1656, 1704, 2979, 2999, 3045, 3067, 3124, 3132, 3180, 3205, 3218, 3218
Zero-point energy: 447 kJ/mol
Entropy at 298.15 K (vibrations below 60 cm^-1 counted as 60): 416.9 J/(mol K)
Rotational constants (GHz): 4.009, 0.441, 0.409

CC/N=C\c1ccc(F)cc1, C9H10FN

Vibrational wavenumbers, cm⁻¹: 34, 88, 113, 161, 216, 240, 320, 323, 413, 424, 446, 495, 551, 633, 666, 718, 792, 816, 835, 845, 862, 898, 936, 973, 983, 1034, 1052, 1114, 1130, 1159, 1179, 1219, 1270, 1308, 1318, 1327, 1383, 1410, 1418, 1449, 1488, 1496, 1512, 1550, 1636, 1655, 1692, 3009, 3046, 3055, 3088, 3123, 3134, 3182, 3208, 3218, 3222
Zero-point energy: 448 kJ/mol
Entropy at 298.15 K (vibrations below 60 cm^-1 counted as 60): 412.8 J/(mol K)
Rotational constants (GHz): 2.824, 0.527, 0.477